Bond dissociation enthalpies of CCC12CCCCC1NCNC2, computed (gas phase, 298.15 K, machine-learned potential, ±2 kJ/mol)

bond: radicals formed | bond dissociation enthalpy (kJ/mol)
- C-C: [CH2]C + C1CCC2NCNC[C]2C1 | 353.8
- C-C: [CH3] + [CH2]C12CCCCC1NCNC2 | 360.6
- C-H: CCC12CCCC[C]1NCNC2 + [H] | 384.6
- C-H: CCC12[CH]NCNC1CCCC2 + [H] | 387.2
- N-H: CCC12CCCCC1[N]CNC2 + [H] | 398.3
- N-H: CCC12CCCCC1NC[N]C2 + [H] | 399.4
- C-H: CCC12CCCCC1N[CH]NC2 + [H] | 400.0
- C-H: C[CH]C12CCCCC1NCNC2 + [H] | 406.6
- C-H: CCC12CC[CH]CC1NCNC2 + [H] | 409.9
- C-H: CCC12C[CH]CCC1NCNC2 + [H] | 410.6
- C-H: CCC12[CH]CCCC1NCNC2 + [H] | 410.8
- C-H: CCC12CCC[CH]C1NCNC2 + [H] | 415.3
- C-H: [CH2]CC12CCCCC1NCNC2 + [H] | 420.7